**Computed conformers of CS[C@@]1(CCO)[C@H](C)CN(CO)[C@@H]1S(=O)(=O)CCl (gas phase, atoms numbered as in the SMILES, hydrogens last, machine-learned potential, ±0.1 kcal/mol)**

{"conformer": "1", "shape": "C1-S2-C3-C4 56°; S2-C3-C4-C5 43°; C3-C4-C5-O6 53°; C4-C5-O6-H26 -86°; C9-N10-C11-O12 -164°; hydrogen bond O12-H···O15 2.13 Å", "relative_energy_kcal_per_mol": 0.00}
{"conformer": "2", "shape": "C1-S2-C3-C4 55°; S2-C3-C4-C5 55°; C3-C4-C5-O6 179°; C4-C5-O6-H26 -58°; C9-N10-C11-O12 85°", "relative_energy_kcal_per_mol": 0.38}
{"conformer": "3", "shape": "C1-S2-C3-C4 -58°; S2-C3-C4-C5 -48°; C3-C4-C5-O6 -151°; C4-C5-O6-H26 74°; C9-N10-C11-O12 85°; hydrogen bond O6-H···O15 2.27 Å", "relative_energy_kcal_per_mol": 0.70}
{"conformer": "4", "shape": "C1-S2-C3-C4 -66°; S2-C3-C4-C5 -46°; C3-C4-C5-O6 85°; C4-C5-O6-H26 -79°; C9-N10-C11-O12 -66°", "relative_energy_kcal_per_mol": 3.15}
{"conformer": "5", "shape": "C1-S2-C3-C4 163°; S2-C3-C4-C5 166°; C3-C4-C5-O6 69°; C4-C5-O6-H26 -59°; C9-N10-C11-O12 -156°; hydrogen bond O6-H···N10 1.88 Å; hydrogen bond O12-H···O15 1.92 Å", "relative_energy_kcal_per_mol": 3.96}